Geometry, calculated (gas phase, Å, at the energy minimum)

O[C@@H]1C=CCC[C@H]1F, C6H9FO

Rotational constants (GHz): 2.855, 2.077, 1.280

17
C6H9FO
O -1.891 -0.790 1.508
C -1.108 0.038 0.664
C -1.216 -0.498 -0.732
C -0.189 -0.523 -1.583
C 1.186 -0.026 -1.238
C 1.191 0.772 0.065
C 0.340 0.067 1.091
F 0.418 0.730 2.319
H -1.820 -0.438 2.399
H -1.487 1.067 0.702
H -2.188 -0.878 -1.017
H -0.335 -0.935 -2.574
H 1.862 -0.882 -1.158
H 1.573 0.587 -2.052
H 0.777 1.768 -0.105
H 2.203 0.894 0.448
H 0.684 -0.955 1.263

O[C@@H]1C=CCC[C@@H]1c1ccc(C(F)(F)F)cc1, C13H13F3O

Rotational constants (GHz): 1.421, 0.194, 0.192

30
C13H13F3O
O 2.140 -0.863 0.807
C 2.038 -0.169 -0.433
C 3.295 0.632 -0.594
C 3.333 1.960 -0.480
C 2.135 2.795 -0.132
C 1.003 1.938 0.418
C 0.792 0.732 -0.492
C -0.453 -0.066 -0.206
C -1.116 -0.710 -1.253
C -2.247 -1.480 -1.023
C -2.732 -1.616 0.273
C -3.928 -2.480 0.537
F -4.622 -2.062 1.601
F -4.768 -2.505 -0.504
F -3.577 -3.752 0.780
C -2.084 -0.990 1.330
C -0.951 -0.220 1.089
H 1.419 -1.498 0.852
H 1.975 -0.899 -1.248
H 4.199 0.075 -0.803
H 4.273 2.476 -0.634
H 1.798 3.337 -1.021
H 2.424 3.556 0.595
H 1.272 1.589 1.416
H 0.084 2.519 0.504
H 0.723 1.091 -1.525
H -0.746 -0.596 -2.264
H -2.757 -1.963 -1.844
H -2.465 -1.096 2.336
H -0.457 0.267 1.917

O[C@@H]1CCC=C[C@@H]1C(F)(F)F, C7H9F3O

Rotational constants (GHz): 1.997, 0.850, 0.739

20
C7H9F3O
O -0.477 -1.729 0.470
C 0.325 -0.621 0.840
C -0.588 0.320 1.604
C -1.770 0.751 0.741
C -1.351 1.122 -0.649
C -0.150 0.845 -1.157
C 0.912 0.142 -0.356
C 1.785 -0.723 -1.233
F 2.733 -1.345 -0.517
F 1.100 -1.682 -1.878
F 2.409 0.001 -2.169
H 0.025 -2.320 -0.093
H 1.148 -0.949 1.481
H -0.939 -0.181 2.505
H -0.009 1.193 1.913
H -2.498 -0.060 0.680
H -2.283 1.594 1.207
H -2.078 1.626 -1.273
H 0.095 1.138 -2.169
H 1.611 0.880 0.053

O[C@@H]1CCC=C[C@H]1C(F)(F)F, C7H9F3O

Rotational constants (GHz): 1.773, 0.881, 0.785

20
C7H9F3O
O 1.348 0.343 -1.727
C 1.099 -0.212 -0.442
C 0.172 -1.416 -0.533
C -1.194 -1.019 -1.081
C -1.699 0.257 -0.476
C -0.943 1.099 0.232
C 0.526 0.878 0.474
C 0.807 0.634 1.942
F 2.123 0.543 2.176
F 0.249 -0.489 2.409
F 0.344 1.642 2.693
H 0.519 0.692 -2.065
H 2.076 -0.517 -0.075
H 0.057 -1.848 0.460
H 0.636 -2.166 -1.172
H -1.916 -1.815 -0.900
H -1.152 -0.909 -2.170
H -2.741 0.507 -0.639
H -1.380 1.998 0.645
H 1.070 1.798 0.248

O[C@@H]1CCC=C[C@@H]1C(F)F, C7H10F2O

Rotational constants (GHz): 2.335, 0.986, 0.799

20
C7H10F2O
O -0.280 1.565 1.016
C 0.460 1.017 -0.070
C -0.361 1.000 -1.351
C -1.625 0.160 -1.179
C -1.364 -1.109 -0.421
C -0.219 -1.369 0.217
C 0.935 -0.402 0.246
C 1.656 -0.447 1.573
F 2.094 -1.715 1.817
F 2.759 0.345 1.519
H -1.050 1.008 1.158
H 1.322 1.672 -0.179
H 0.255 0.579 -2.149
H -0.617 2.021 -1.633
H -2.397 0.739 -0.662
H -2.051 -0.079 -2.154
H -2.157 -1.847 -0.397
H -0.091 -2.313 0.731
H 1.681 -0.698 -0.499
H 1.052 -0.127 2.418

O[C@@H]1CCC=C[C@H]1C(F)F, C7H10F2O

Rotational constants (GHz): 2.033, 1.074, 0.744

20
C7H10F2O
O -0.862 -0.100 -2.186
C -0.325 0.294 -0.937
C 1.163 0.488 -1.142
C 1.826 1.022 0.119
C 1.399 0.242 1.326
C 0.340 -0.568 1.336
C -0.586 -0.743 0.159
C -2.010 -0.649 0.655
F -2.281 -1.648 1.532
F -2.896 -0.795 -0.380
H -1.793 -0.301 -2.064
H -0.764 1.252 -0.623
H 1.595 -0.478 -1.412
H 1.313 1.162 -1.984
H 1.580 2.079 0.262
H 2.911 0.977 0.020
H 1.994 0.335 2.226
H 0.097 -1.127 2.230
H -0.469 -1.741 -0.277
H -2.233 0.300 1.142